Proton affinities, calculated (gas phase, 298.15 K, ±0.5 kcal/mol)

Cc1cccc(OO)c1:

ion formed	atom	proton affinity (kcal/mol)
Cc1cccc([OH+]O)c1	O	177.8

Cc1cccc(OS(C)(=O)=O)c1:

ion formed	atom	proton affinity (kcal/mol)
Cc1cccc(OS(C)(=O)=[OH+])c1	O	191.8
Cc1cccc([OH+]S(C)(=O)=O)c1	O	178.1

Cc1cccc(Oc2ccccc2)c1:

ion formed	atom	proton affinity (kcal/mol)
Cc1cccc([OH+]c2ccccc2)c1	O	189.2

Cc1cccc(P(=O)(O)O)c1:

ion formed	atom	proton affinity (kcal/mol)
Cc1cccc(P(O)(O)=[OH+])c1	O	211.3
Cc1cccc(P(=O)(O)[OH2+])c1	O	179.7

Cc1cccc(S(C)(=O)=O)c1:

ion formed	atom	proton affinity (kcal/mol)
Cc1cccc(S(C)(=O)=[OH+])c1	O	199.4

ClCc1cccc(-c2ccncc2)c1:

ion formed	atom	proton affinity (kcal/mol)
ClCc1cccc(-c2cc[nH+]cc2)c1	N	227.7